# Proton affinities, calculated (isolated molecules, 298.15 K, machine-learned potential, ±0.5 kcal/mol)

## C=CC(OC=N)C1CO1

ion formed,atom,proton affinity (kcal/mol)
C=CC(OC=[NH2+])C1CO1,N,226.4
C=CC([OH+]C=N)C1CO1,O,188.8

## C=CC(OC=N)N(C)C

ion formed,atom,proton affinity (kcal/mol)
C=CC(OC=N)[NH+](C)C,N,232.9